Tautomers, computed (gas phase, 298.15 K, ±2 kJ/mol)

| tautomer A | tautomer B | ΔH (A to B) (kJ/mol) | ΔG (A to B) (kJ/mol) | B at equilibrium (%) |
| --- | --- | --- | --- | --- |
| CC(C)(C)C1C(=O)NC1B(O)O | CC(C)(C)C1=C(O)NC1B(O)O | 133 | 133 | <1 |
| CC(C)(C)C1C(=O)NC1B(O)O | CC(C)(C)C1C(O)=NC1B(O)O | 60 | 60 | <1 |
| CC(C)(C)C1C(=O)NC1OC(F)(F)F | CC(C)(C)C1=C(O)NC1OC(F)(F)F | 133 | 133 | <1 |
| CC(C)(C)C1C(=O)NC1OC(F)(F)F | CC(C)(C)C1C(O)=NC1OC(F)(F)F | 71 | 71 | <1 |